Relaxed molecules, computed positions (Å). Atoms in the order of the SMILES, hydrogens last

# OCC[C@@H]1CSCS1

atom x y z
O1 -1.781 -0.805 -1.629
C2 -0.404 -0.758 -1.950
C3 0.501 -0.713 -0.727
C4 0.661 0.663 -0.086
C5 1.488 0.612 1.192
S6 0.454 -0.041 2.539
C7 -1.159 0.368 1.799
S8 -0.894 1.472 0.400
H9 -1.986 0.010 -1.156
H10 -0.203 -1.668 -2.513
H11 -0.186 0.090 -2.609
H12 0.133 -1.428 0.010
H13 1.502 -1.044 -1.020
H14 1.125 1.350 -0.797
H15 2.339 -0.060 1.080
H16 1.842 1.605 1.459
H17 -1.658 -0.544 1.478
H18 -1.773 0.891 2.528

Bonds of each atom but hydrogen, with their lengths:
O1: C2 1.415, H9 0.964
C2: O1 1.415, C3 1.522, H10 1.089, H11 1.096
C3: C2 1.522, C4 1.526, H12 1.091, H13 1.094
C4: C3 1.526, C5 1.523, S8 1.819, H14 1.092
C5: C4 1.523, S6 1.819, H15 1.090, H16 1.087
S6: C5 1.819, C7 1.821
C7: S6 1.821, S8 1.802, H17 1.088, H18 1.087
S8: C4 1.819, C7 1.802

Angles: O1–C2–C3 113°, C2–C3–C4 115°, C3–C4–C5 112°, C3–C4–S8 115°, C5–C4–S8 105°, C4–C5–S6 109°, C5–S6–C7 97°, S6–C7–S8 109°, C4–S8–C7 93°

# COCC=C=CCC1CC1

atom x y z
C1 -1.210 -0.835 4.003
O2 -1.763 0.455 3.853
C3 -1.879 0.835 2.496
C4 -0.544 1.090 1.850
C5 -0.107 0.415 0.818
C6 0.290 -0.264 -0.229
C7 0.026 0.146 -1.653
C8 1.304 0.354 -2.425
C9 2.006 -0.842 -3.003
C10 1.309 0.138 -3.909
H11 -1.808 -1.578 3.467
H12 -0.184 -0.880 3.633
H13 -1.222 -1.062 5.065
H14 -2.471 1.748 2.502
H15 -2.419 0.069 1.930
H16 0.072 1.868 2.288
H17 0.870 -1.168 -0.076
H18 -0.580 1.053 -1.664
H19 -0.555 -0.637 -2.149
H20 1.939 1.145 -2.051
H21 3.084 -0.855 -3.003
H22 1.538 -1.805 -2.860
H23 0.382 -0.176 -4.367
H24 1.920 0.786 -4.519

Bonds of each atom but hydrogen, with their lengths:
C1: O2 1.412, H11 1.094, H12 1.092, H13 1.086
O2: C1 1.412, C3 1.414
C3: O2 1.414, C4 1.505, H14 1.088, H15 1.095
C4: C3 1.505, C5 1.308, H16 1.085
C5: C4 1.308, C6 1.310
C6: C5 1.310, C7 1.505, H17 1.085
C7: C6 1.505, C8 1.507, H18 1.091, H19 1.094
C8: C7 1.507, C9 1.502, C10 1.500, H20 1.081
C9: C8 1.502, C10 1.506, H21 1.078, H22 1.080
C10: C8 1.500, C9 1.506, H23 1.081, H24 1.080

Angles: C1–O2–C3 112°, O2–C3–C4 113°, C3–C4–C5 123°, C4–C5–C6 178°, C5–C6–C7 124°, C6–C7–C8 112°, C7–C8–C9 119°, C7–C8–C10 119°, C9–C8–C10 60°, C8–C9–C10 60°, C8–C10–C9 60°